Computed conformers (gas phase, atoms numbered as in the SMILES, hydrogens last, machine-learned potential, ±0.1 kcal/mol)

COc1nn(/C=N/O[Si](C)(C)C)nc1/C=N/O

conformer: shape, ΔE (kcal/mol)
1: C1-O2-C3-N4 0°; N4-N5-C6-N7 1°; C6-N7-O8-Si9 -179°; N7-O8-Si9-C10 -179°; N13-C14-C15-N16 -179°, 0.00
2: C1-O2-C3-N4 0°; N4-N5-C6-N7 1°; C6-N7-O8-Si9 -177°; N7-O8-Si9-C10 180°; N13-C14-C15-N16 180°, 0.00
3: C1-O2-C3-N4 0°; N4-N5-C6-N7 -180°; C6-N7-O8-Si9 -180°; N7-O8-Si9-C10 -61°; N13-C14-C15-N16 -179°, 0.71
4: C1-O2-C3-N4 0°; N4-N5-C6-N7 -2°; C6-N7-O8-Si9 177°; N7-O8-Si9-C10 179°; N13-C14-C15-N16 -2°, 1.37

COc1nn(/C=N\O[Si](C)(C)C)nc1/C=N/O

1: C1-O2-C3-N4 0°; N4-N5-C6-N7 1°; C6-N7-O8-Si9 -179°; N7-O8-Si9-C10 -60°; N13-C14-C15-N16 180°, 0.00
2: C1-O2-C3-N4 0°; N4-N5-C6-N7 180°; C6-N7-O8-Si9 180°; N7-O8-Si9-C10 -61°; N13-C14-C15-N16 179°, 0.29
3: C1-O2-C3-N4 0°; N4-N5-C6-N7 -1°; C6-N7-O8-Si9 180°; N7-O8-Si9-C10 -180°; N13-C14-C15-N16 2°, 1.40
4: C1-O2-C3-N4 0°; N4-N5-C6-N7 -176°; C6-N7-O8-Si9 -177°; N7-O8-Si9-C10 -59°; N13-C14-C15-N16 1°, 2.06

CC(C)(C)/C=C(\O)CC1CCC1

1: C1-C2-C5-C6 -179°; C5-C6-O7-H23 0°; C5-C6-C8-C9 -110°; C6-C8-C9-C10 67°, 0.00
2: C1-C2-C5-C6 180°; C5-C6-O7-H23 176°; C5-C6-C8-C9 -117°; C6-C8-C9-C10 -177°, 0.36
3: C1-C2-C5-C6 61°; C5-C6-O7-H23 0°; C5-C6-C8-C9 113°; C6-C8-C9-C10 -172°, 0.66
4: C1-C2-C5-C6 179°; C5-C6-O7-H23 180°; C5-C6-C8-C9 -5°; C6-C8-C9-C10 -71°, 0.70
5: C1-C2-C5-C6 180°; C5-C6-O7-H23 0°; C5-C6-C8-C9 -99°; C6-C8-C9-C10 57°, 1.17

C=CCCCCF

1: C1-C2-C3-C4 -118°; C2-C3-C4-C5 -180°; C3-C4-C5-C6 180°; C4-C5-C6-F7 -64°, 0.00
2: C1-C2-C3-C4 -122°; C2-C3-C4-C5 60°; C3-C4-C5-C6 59°; C4-C5-C6-F7 57°, 0.04
3: C1-C2-C3-C4 119°; C2-C3-C4-C5 -65°; C3-C4-C5-C6 -179°; C4-C5-C6-F7 -180°, 0.34
4: C1-C2-C3-C4 0°; C2-C3-C4-C5 180°; C3-C4-C5-C6 180°; C4-C5-C6-F7 180°, 0.51
5: C1-C2-C3-C4 117°; C2-C3-C4-C5 -177°; C3-C4-C5-C6 -63°; C4-C5-C6-F7 -58°, 0.52

18
C=CCCCCF conformer 1, 0.00 kcal/mol
C -0.6042 2.7632 1.6121
C -0.4448 2.1604 0.4351
C -0.8539 0.7517 0.1427
C 0.3355 -0.1325 -0.2245
C -0.0806 -1.5653 -0.5220
C 1.0834 -2.4503 -0.8885
F 1.6644 -2.0030 -2.0712
H -0.2774 3.7796 1.7761
H -1.0724 2.2507 2.4427
H 0.0311 2.7023 -0.3761
H -1.3708 0.3358 1.0108
H -1.5658 0.7421 -0.6878
H 0.8478 0.2840 -1.0935
H 1.0554 -0.1250 0.5980
H -0.5689 -2.0007 0.3546
H -0.8087 -1.5868 -1.3358
H 0.7716 -3.4810 -1.0516
H 1.8581 -2.4252 -0.1212

18
C=CCCCCF conformer 2, 0.04 kcal/mol
C -2.4235 -0.1982 0.4822
C -1.4585 -1.0091 0.0507
C -0.0949 -1.1129 0.6581
C 1.0241 -0.8175 -0.3439
C 0.9613 0.5777 -0.9581
C 1.0383 1.6902 0.0579
F 2.1996 1.5651 0.8166
H -2.2688 0.4497 1.3356
H -3.3922 -0.1675 0.0050
H -1.6509 -1.6448 -0.8088
H 0.0511 -2.1256 1.0419
H -0.0253 -0.4430 1.5169
H 1.9860 -0.9468 0.1521
H 0.9835 -1.5539 -1.1496
H 0.0263 0.7075 -1.5083
H 1.7762 0.6970 -1.6733
H 0.1975 1.6664 0.7503
H 1.0704 2.6658 -0.4252

18
C=CCCCCF conformer 3, 0.34 kcal/mol
C 2.0704 -1.5401 1.0109
C 0.9687 -1.6815 0.2760
C -0.4007 -1.2495 0.6971
C -0.9933 -0.1871 -0.2313
C -0.2234 1.1261 -0.1870
C -0.8429 2.1567 -1.0958
F -0.1210 3.3426 -1.0362
H 3.0347 -1.8685 0.6514
H 2.0317 -1.0944 1.9964
H 1.0467 -2.1300 -0.7100
H -0.3641 -0.8643 1.7184
H -1.0638 -2.1177 0.7040
H -2.0345 -0.0110 0.0484
H -1.0054 -0.5719 -1.2552
H 0.8135 0.9663 -0.4839
H -0.2101 1.5148 0.8334
H -0.8385 1.8245 -2.1346
H -1.8680 2.3851 -0.8020

18
C=CCCCCF conformer 4, 0.51 kcal/mol
C 1.6837 -2.1650 0.7953
C 1.4527 -1.0942 1.5535
C 0.5842 0.0729 1.1920
C -0.0834 -0.0089 -0.1710
C -0.9484 1.2121 -0.4545
C -1.6031 1.1199 -1.8094
F -2.3890 2.2421 -2.0380
H 2.3277 -2.9595 1.1424
H 1.2428 -2.2820 -0.1846
H 1.9266 -1.0392 2.5276
H -0.1827 0.1887 1.9640
H 1.1871 0.9847 1.2445
H 0.6818 -0.1048 -0.9458
H -0.6961 -0.9127 -0.2229
H -1.7253 1.3071 0.3062
H -0.3434 2.1196 -0.4145
H -2.2532 0.2469 -1.8769
H -0.8618 1.0723 -2.6077

O=[N+]([O-])c1ccc(COCCO)cc1

1: O1-N2-C4-C5 0°; C6-C7-C8-O9 -136°; C7-C8-O9-C10 70°; C8-O9-C10-C11 173°; O9-C10-C11-O12 -61°, 0.00
2: O1-N2-C4-C5 -178°; C6-C7-C8-O9 48°; C7-C8-O9-C10 69°; C8-O9-C10-C11 -176°; O9-C10-C11-O12 61°, 0.35
3: O1-N2-C4-C5 -1°; C6-C7-C8-O9 148°; C7-C8-O9-C10 179°; C8-O9-C10-C11 171°; O9-C10-C11-O12 -62°, 0.37
4: O1-N2-C4-C5 -180°; C6-C7-C8-O9 -143°; C7-C8-O9-C10 72°; C8-O9-C10-C11 83°; O9-C10-C11-O12 58°, 1.38
5: O1-N2-C4-C5 -179°; C6-C7-C8-O9 -170°; C7-C8-O9-C10 -177°; C8-O9-C10-C11 -80°; O9-C10-C11-O12 -57°, 1.56

c1ccc(Sc2ccncn2)cc1

1: C3-C4-S5-C6 -89°; C4-S5-C6-C7 -1°, 0.00
2: C3-C4-S5-C6 -91°; C4-S5-C6-C7 -179°, 0.73
3: C3-C4-S5-C6 86°; C4-S5-C6-C7 178°, 0.74
4: C3-C4-S5-C6 -108°; C4-S5-C6-C7 180°, 0.79